**Computed geometry (isolated molecules, Å, at the energy minimum)**

CC[P@@](C)[C@@H]1C[C@H](OC)CCN1, C9H20NOP

32
CC[P@@](C)[C@@H]1C[C@H](OC)CCN1
C -2.2705 2.9384 2.4455
C -1.1311 2.3193 1.6428
P -1.4534 0.5587 1.2094
C -2.5684 0.8003 -0.2331
C 0.1341 0.1873 0.3262
C 0.0267 -1.0638 -0.5527
C 1.3799 -1.4023 -1.1693
O 1.3600 -2.6263 -1.8823
C 0.6770 -2.5493 -3.1127
C 2.4345 -1.5265 -0.0891
C 2.4735 -0.2640 0.7671
N 1.1797 0.0895 1.3437
H -2.4289 2.3942 3.3760
H -3.2079 2.9211 1.8890
H -2.0553 3.9770 2.6932
H -0.9469 2.8889 0.7272
H -0.2061 2.3242 2.2206
H -2.8599 -0.1591 -0.6566
H -3.4762 1.2985 0.1062
H -2.1033 1.4116 -1.0094
H 0.3834 1.0469 -0.3101
H -0.7188 -0.9083 -1.3339
H -0.2982 -1.9141 0.0552
H 1.6661 -0.5933 -1.8590
H -0.3898 -2.3527 -2.9826
H 1.1028 -1.7672 -3.7494
H 0.7967 -3.5109 -3.6031
H 3.4060 -1.7161 -0.5476
H 2.1887 -2.3908 0.5334
H 2.8046 0.5827 0.1596
H 3.1927 -0.3748 1.5781
H 0.9083 -0.6191 2.0180

Rotational constants (GHz): 1.470, 0.421, 0.345

CC[P@@](C)[C@H]1C[C@@H](OC)CCN1, C9H20NOP

32
CC[P@@](C)[C@H]1C[C@@H](OC)CCN1
C 3.1788 0.3024 -1.8518
C 1.9660 1.1314 -2.2629
P 0.9887 1.7368 -0.8180
C -0.5182 2.2916 -1.7092
C 0.4004 0.1297 -0.0982
C -0.6259 0.4080 0.9996
C -1.0724 -0.8919 1.6597
O -2.1191 -0.6990 2.5928
C -1.7065 -0.0448 3.7711
C -1.5781 -1.8605 0.6101
C -0.5246 -2.0705 -0.4636
N -0.1806 -0.7869 -1.0713
H 2.8810 -0.6277 -1.3664
H 3.8058 0.8520 -1.1501
H 3.7876 0.0428 -2.7167
H 2.2932 2.0259 -2.7973
H 1.3270 0.5775 -2.9564
H -0.9801 1.4763 -2.2644
H -1.2407 2.7021 -1.0059
H -0.2348 3.0888 -2.3966
H 1.2911 -0.3098 0.3857
H -0.1920 1.0908 1.7317
H -1.5073 0.8848 0.5646
H -0.2102 -1.3389 2.1787
H -1.4283 0.9959 3.5900
H -2.5476 -0.0671 4.4581
H -0.8564 -0.5607 4.2289
H -1.8397 -2.8074 1.0824
H -2.4801 -1.4427 0.1601
H 0.3555 -2.5565 -0.0136
H -0.9044 -2.7311 -1.2423
H 0.4719 -0.9414 -1.8287

Rotational constants (GHz): 1.344, 0.446, 0.399